Geometry, computed (isolated molecules, Å, at the energy minimum)

CC(C)(C)[C@H]1CC[C@@H]1C(F)(F)F, C9H15F3:

Rotational constants (GHz): 1.441, 0.658, 0.558

27
CC(C)(C)[C@H]1CC[C@@H]1C(F)(F)F
C 1.35 -0.74 1.37
C 0.33 -1.10 0.29
C 1.07 -1.63 -0.93
C -0.60 -2.19 0.82
C -0.55 0.09 -0.10
C -1.43 0.78 0.96
C -1.19 2.12 0.24
C 0.05 1.48 -0.43
C 0.30 1.87 -1.86
F 0.49 3.19 -1.97
F 1.40 1.28 -2.36
F -0.71 1.54 -2.67
H 2.05 0.01 1.03
H 0.86 -0.37 2.28
H 1.92 -1.63 1.65
H 1.78 -0.90 -1.31
H 0.38 -1.88 -1.73
H 1.63 -2.53 -0.67
H -0.04 -3.08 1.10
H -1.34 -2.48 0.07
H -1.14 -1.85 1.71
H -1.18 -0.21 -0.94
H -2.46 0.44 1.06
H -0.96 0.77 1.94
H -1.96 2.33 -0.50
H -1.02 3.01 0.84
H 0.96 1.69 0.13

CN[C@H]1C[C@H]1[C@H](CO)Nc1ccc(N)c(C(F)(F)F)c1, C13H18F3N3O:

Rotational constants (GHz): 0.555, 0.186, 0.157

38
CN[C@H]1C[C@H]1[C@H](CO)Nc1ccc(N)c(C(F)(F)F)c1
C 3.25 2.26 -0.47
N 1.96 1.94 -1.08
C 2.08 0.88 -2.05
C 1.89 -0.53 -1.56
C 0.86 0.11 -2.45
C -0.55 0.43 -1.96
C -1.17 1.57 -2.77
O -0.64 2.83 -2.40
N -0.62 0.76 -0.54
C -1.06 -0.21 0.38
C -2.19 -1.00 0.14
C -2.63 -1.91 1.08
C -1.99 -2.07 2.31
N -2.51 -2.95 3.27
C -0.87 -1.26 2.56
C -0.14 -1.36 3.86
F 0.26 -2.63 4.11
F 0.96 -0.61 3.90
F -0.91 -1.00 4.90
C -0.41 -0.36 1.60
H 3.12 3.10 0.22
H 4.02 2.52 -1.20
H 3.59 1.40 0.10
H 1.58 2.75 -1.55
H 2.83 1.02 -2.83
H 1.63 -0.64 -0.52
H 2.51 -1.31 -1.97
H 0.86 -0.22 -3.48
H -1.15 -0.46 -2.14
H -0.97 1.44 -3.83
H -2.26 1.56 -2.61
H -0.86 2.93 -1.46
H 0.25 1.20 -0.25
H -2.74 -0.89 -0.78
H -3.51 -2.51 0.88
H -1.84 -3.32 3.92
H -3.07 -3.68 2.86
H 0.46 0.24 1.81

CN[C@H]1C[C@@H]1[C@H](CO)Nc1ccc(N)c(C(F)(F)F)c1, C13H18F3N3O:

Rotational constants (GHz): 0.455, 0.233, 0.183

38
CN[C@H]1C[C@@H]1[C@H](CO)Nc1ccc(N)c(C(F)(F)F)c1
C -2.85 0.86 1.30
N -3.26 0.57 -0.07
C -2.18 0.07 -0.87
C -2.32 0.16 -2.35
C -1.38 1.09 -1.63
C 0.12 0.97 -1.86
C 0.42 1.39 -3.30
O 1.80 1.28 -3.62
N 0.62 -0.37 -1.66
C 1.09 -0.74 -0.39
C 1.92 -1.86 -0.26
C 2.38 -2.27 0.97
C 2.03 -1.60 2.15
N 2.45 -2.09 3.38
C 1.20 -0.48 2.02
C 0.76 0.27 3.24
F 0.08 1.38 2.95
F 1.81 0.65 4.00
F -0.03 -0.47 4.04
C 0.74 -0.06 0.77
H -2.15 1.70 1.29
H -3.72 1.16 1.88
H -2.36 0.02 1.80
H -4.00 -0.12 -0.06
H -1.62 -0.79 -0.50
H -1.89 -0.64 -2.93
H -3.24 0.58 -2.73
H -1.74 2.11 -1.51
H 0.63 1.67 -1.19
H -0.09 0.72 -3.98
H 0.05 2.40 -3.47
H 2.29 1.92 -3.10
H 1.30 -0.60 -2.37
H 2.21 -2.41 -1.15
H 3.01 -3.14 1.04
H 2.56 -1.41 4.11
H 3.26 -2.68 3.32
H 0.09 0.80 0.72

CN[C@H]1C[C@@H]1[C@@H](CO)Nc1ccc(N)c(C(F)(F)F)c1, C13H18F3N3O:

Rotational constants (GHz): 0.560, 0.154, 0.138

38
CN[C@H]1C[C@@H]1[C@@H](CO)Nc1ccc(N)c(C(F)(F)F)c1
C 4.73 -1.32 -1.86
N 3.30 -1.47 -2.09
C 2.55 -0.39 -1.53
C 2.39 0.83 -2.39
C 1.21 -0.08 -2.15
C 0.08 0.38 -1.28
C -0.96 1.13 -2.11
O -0.49 2.38 -2.58
N -0.55 -0.78 -0.66
C -1.21 -0.65 0.57
C -1.57 -1.81 1.27
C -2.24 -1.74 2.47
C -2.59 -0.51 3.05
N -3.34 -0.49 4.23
C -2.23 0.64 2.35
C -2.60 1.99 2.90
F -2.16 2.15 4.16
F -3.92 2.17 2.94
F -2.09 2.99 2.18
C -1.54 0.57 1.13
H 5.00 -1.21 -0.80
H 5.26 -2.18 -2.27
H 5.08 -0.43 -2.39
H 2.98 -2.35 -1.69
H 2.63 -0.20 -0.46
H 2.86 0.78 -3.37
H 2.39 1.79 -1.91
H 0.93 -0.73 -2.97
H 0.47 1.07 -0.52
H -1.84 1.34 -1.51
H -1.28 0.48 -2.94
H 0.27 2.20 -3.14
H 0.03 -1.60 -0.70
H -1.33 -2.78 0.85
H -2.51 -2.65 2.99
H -3.26 -1.33 4.77
H -3.21 0.33 4.80
H -1.28 1.50 0.64

S[C@H]1C[C@H]1/C=C\C1CC1, C8H12S:

Rotational constants (GHz): 3.421, 0.560, 0.524

21
S[C@H]1C[C@H]1/C=C\C1CC1
S 0.42 -3.72 -0.02
C -0.86 -2.60 -0.54
C -1.87 -2.18 0.48
C -0.90 -1.16 -0.06
C 0.16 -0.61 0.80
C 0.70 0.61 0.70
C 0.36 1.65 -0.28
C 1.46 2.57 -0.76
C 0.41 3.10 0.17
H 1.44 -3.13 -0.66
H -1.23 -2.77 -1.54
H -2.90 -2.13 0.18
H -1.70 -2.50 1.50
H -1.31 -0.48 -0.80
H 0.52 -1.27 1.58
H 1.47 0.88 1.42
H -0.40 1.41 -1.01
H 1.44 2.88 -1.79
H 2.45 2.40 -0.35
H -0.33 3.77 -0.24
H 0.68 3.28 1.19

C=C/C=C(\C(=O)C(C)(C)C)[Si](C)(C)C, C12H22OSi:

Rotational constants (GHz): 0.664, 0.520, 0.378

36
C=C/C=C(\C(=O)C(C)(C)C)[Si](C)(C)C
C 0.99 4.00 -0.05
C 0.31 2.85 -0.06
C 0.86 1.61 -0.60
C 0.24 0.42 -0.61
C -1.16 0.30 -0.08
O -2.10 0.39 -0.84
C -1.40 -0.02 1.41
C -1.87 -1.48 1.45
C -2.52 0.88 1.92
C -0.15 0.15 2.27
Si 1.03 -1.09 -1.41
C 2.32 -0.50 -2.63
C 1.86 -2.17 -0.13
C -0.31 -2.05 -2.28
H 1.99 4.06 -0.45
H 0.55 4.90 0.36
H -0.70 2.82 0.33
H 1.85 1.70 -1.04
H -1.10 -2.16 1.08
H -2.08 -1.76 2.48
H -2.76 -1.61 0.85
H -2.21 1.92 1.95
H -2.79 0.58 2.94
H -3.40 0.80 1.28
H -0.39 -0.09 3.30
H 0.21 1.18 2.24
H 0.66 -0.50 1.94
H 2.76 -1.36 -3.14
H 3.13 0.03 -2.13
H 1.89 0.16 -3.38
H 2.62 -1.61 0.41
H 2.34 -3.02 -0.61
H 1.15 -2.56 0.61
H -1.04 -2.45 -1.57
H 0.11 -2.90 -2.83
H -0.85 -1.42 -2.99